Bond lengths and angles, computed (isolated molecules, atoms numbered as in the SMILES, hydrogens last):

C#C[C@@H]1C[C@@H](N)[C@H](Cl)C[C@@H]1OC

| bond | length (Å) |
| --- | --- |
| C1#C2 | 1.205 |
| C2-C3 | 1.463 |
| C3-C4 | 1.534 |
| C4-C5 | 1.525 |
| C5-N6 | 1.453 |
| C5-C7 | 1.528 |
| C7-Cl8 | 1.796 |
| C7-C9 | 1.517 |
| C9-C10 | 1.518 |
| C10-O11 | 1.406 |
| O11-C12 | 1.411 |
| C10-C3 | 1.540 |

| angle | value (degrees) |
| --- | --- |
| C1-C2-C3 | 179.1 |
| C2-C3-C4 | 111.6 |
| C2-C3-C10 | 111.4 |
| C4-C3-C10 | 109.0 |
| C3-C4-C5 | 112.9 |
| C4-C5-N6 | 108.9 |
| C4-C5-C7 | 108.5 |
| N6-C5-C7 | 115.2 |
| C5-C7-Cl8 | 109.9 |
| C5-C7-C9 | 112.3 |
| Cl8-C7-C9 | 109.2 |
| C7-C9-C10 | 110.8 |
| C9-C10-O11 | 106.4 |
| C9-C10-C3 | 110.9 |

C#C[C@@H]1C[C@@H](N)[C@@](S)([C@@H](C=C)O[C@](C)(Br)N(O)B(O)OC)N1

| bond | length (Å) |
| --- | --- |
| C1#C2 | 1.206 |
| C2-C3 | 1.467 |
| C3-C4 | 1.547 |
| C4-C5 | 1.526 |
| C5-N6 | 1.455 |
| C5-C7 | 1.537 |
| C7-S8 | 1.841 |
| C7-C9 | 1.556 |
| C9-C10 | 1.502 |
| C10=C11 | 1.331 |
| C9-O12 | 1.435 |
| O12-C13 | 1.379 |
| C13-C14 | 1.511 |
| C13-Br15 | 2.045 |
| C13-N16 | 1.422 |
| N16-O17 | 1.418 |
| N16-B18 | 1.450 |
| B18-O19 | 1.360 |
| B18-O20 | 1.355 |
| O20-C21 | 1.423 |
| C7-N22 | 1.443 |
| N22-C3 | 1.474 |

| angle | value (degrees) |
| --- | --- |
| C1-C2-C3 | 179.0 |
| C2-C3-C4 | 112.8 |
| C2-C3-N22 | 110.7 |
| C4-C3-N22 | 104.9 |
| C3-C4-C5 | 104.4 |
| C4-C5-N6 | 113.6 |
| C4-C5-C7 | 104.4 |
| N6-C5-C7 | 112.4 |
| C5-C7-S8 | 109.9 |
| C5-C7-C9 | 114.9 |
| C5-C7-N22 | 101.8 |
| S8-C7-C9 | 105.2 |
| S8-C7-N22 | 110.7 |
| C9-C7-N22 | 114.4 |

C#C[C@@H]1C[C@@H](N)[C@@](S)([C@H](C=C)O[C@@](C)(Br)N(O)B(O)OC)N1

| bond | length (Å) |
| --- | --- |
| C1#C2 | 1.206 |
| C2-C3 | 1.464 |
| C3-C4 | 1.547 |
| C4-C5 | 1.530 |
| C5-N6 | 1.455 |
| C5-C7 | 1.548 |
| C7-S8 | 1.853 |
| C7-C9 | 1.530 |
| C9-C10 | 1.497 |
| C10=C11 | 1.332 |
| C9-O12 | 1.442 |
| O12-C13 | 1.395 |
| C13-C14 | 1.511 |
| C13-Br15 | 2.035 |
| C13-N16 | 1.402 |
| N16-O17 | 1.409 |
| N16-B18 | 1.443 |
| B18-O19 | 1.360 |
| B18-O20 | 1.356 |
| O20-C21 | 1.425 |
| C7-N22 | 1.447 |
| N22-C3 | 1.478 |

| angle | value (degrees) |
| --- | --- |
| C1-C2-C3 | 178.5 |
| C2-C3-C4 | 113.2 |
| C2-C3-N22 | 113.5 |
| C4-C3-N22 | 104.4 |
| C3-C4-C5 | 104.4 |
| C4-C5-N6 | 110.1 |
| C4-C5-C7 | 100.9 |
| N6-C5-C7 | 114.9 |
| C5-C7-S8 | 106.3 |
| C5-C7-C9 | 115.1 |
| C5-C7-N22 | 101.4 |
| S8-C7-C9 | 110.3 |
| S8-C7-N22 | 114.8 |
| C9-C7-N22 | 108.9 |

C#C[C@@H]1C[C@@H](N)[C@@]1(C)CC

| bond | length (Å) |
| --- | --- |
| C1#C2 | 1.207 |
| C2-C3 | 1.451 |
| C3-C4 | 1.548 |
| C4-C5 | 1.540 |
| C5-N6 | 1.456 |
| C5-C7 | 1.560 |
| C7-C8 | 1.519 |
| C7-C9 | 1.519 |
| C9-C10 | 1.525 |
| C7-C3 | 1.566 |

| angle | value (degrees) |
| --- | --- |
| C1-C2-C3 | 178.6 |
| C2-C3-C4 | 118.6 |
| C2-C3-C7 | 119.3 |
| C4-C3-C7 | 88.3 |
| C3-C4-C5 | 88.8 |
| C4-C5-N6 | 109.6 |
| C4-C5-C7 | 88.8 |
| N6-C5-C7 | 112.6 |
| C5-C7-C8 | 109.7 |
| C5-C7-C9 | 117.4 |
| C5-C7-C3 | 87.5 |
| C8-C7-C9 | 112.2 |
| C8-C7-C3 | 112.2 |
| C9-C7-C3 | 115.6 |